**Calculated heats of reaction (isolated molecules, 298.15 K, ±0.8 kcal/mol)**

reaction: heat of reaction (kcal/mol), Gibbs energy of reaction (kcal/mol)
CCc1n[nH]c(OC(C)=O)c1[N+](=O)[O-] + O ⇌ CCc1cc(OC(C)=O)[nH]n1 + O[N+](=O)[O-]: 27.4, 25.4
CC(=O)Oc1cc(CCCl)n[nH]1 + Cl ⇌ CCc1cc(OC(C)=O)[nH]n1 + ClCl: 28.8, 27.9